Electron affinities of radicals (calculated, isolated molecules, 298.15 K, machine-learned potential, ±0.5 kcal/mol)

{"radical": "CC[N]CN(C)C", "anion": "CC[N-]CN(C)C", "electron_affinity_kcal_per_mol": 22.8}
{"radical": "CN(C)CN[CH]C(=O)O", "anion": "CN(C)CN[CH-]C(=O)O", "electron_affinity_kcal_per_mol": 27.1}
{"radical": "CC[N]COC", "anion": "CC[N-]COC", "electron_affinity_kcal_per_mol": 28.3}
{"radical": "CC[N]CNC(C)=O", "anion": "CC[N-]CNC(C)=O", "electron_affinity_kcal_per_mol": 31.4}
{"radical": "[CH2]C(=O)NCNCC", "anion": "[CH2-]C(=O)NCNCC", "electron_affinity_kcal_per_mol": 38.9}
{"radical": "CCNC[N]C(C)=O", "anion": "CCNC[N-]C(C)=O", "electron_affinity_kcal_per_mol": 62.9}